Computed positions (Å) and forces (eV/Å, ±0.009), distorted molecules. Atoms in the order of the SMILES, hydrogens last

**N[C@@H](Cl)CC(F)(F)F**

Energy above the relaxed shape: 0.848 eV

13
positions, forces
N -0.655 0.120 1.524 -0.887 -0.721 -0.122
C -0.900 -0.380 0.179 0.785 2.888 1.206
Cl -2.583 -0.177 -0.345 -0.861 0.305 -0.453
C 0.038 0.306 -0.825 -0.318 -2.108 1.266
C 1.516 0.051 -0.531 -3.919 -5.029 -3.436
F 1.795 -1.334 -0.287 -0.663 1.822 -0.290
F 2.128 0.334 -1.632 1.893 0.513 -1.963
F 1.951 0.688 0.393 2.883 3.524 5.377
H -1.325 -0.367 2.161 0.898 1.029 -0.608
H -0.767 1.132 1.561 -0.235 -0.395 0.205
H -0.807 -1.394 0.256 0.653 -2.537 -0.325
H -0.156 1.356 -0.833 0.017 0.689 -0.117
H -0.137 -0.138 -1.779 -0.244 0.021 -0.738

**Cc1ccc(/C=C\C=C/C=O)cc1**

Energy above the relaxed shape: 2.754 eV

25
positions, forces
C 2.557 3.390 0.515 0.345 2.430 -0.504
C 1.912 2.070 0.368 2.054 -0.410 2.807
C 0.959 1.897 -0.583 1.149 -7.538 4.595
C 0.417 0.538 -0.609 -1.348 3.728 -3.614
C 0.763 -0.388 0.284 -1.150 -4.101 -0.662
C 0.226 -1.812 0.154 -0.202 0.993 0.326
C -1.051 -2.151 -0.111 -1.141 0.625 -0.097
C -2.253 -1.250 -0.304 12.534 4.418 4.729
C -3.351 -1.486 -0.739 -9.359 -3.539 -3.949
C -3.739 -2.871 -1.189 -3.382 0.729 -0.362
O -4.967 -3.028 -1.483 3.973 -0.519 0.613
C 1.729 -0.190 1.218 3.265 1.331 2.730
C 2.387 1.030 1.357 -6.163 0.085 -6.630
H 2.119 4.145 -0.183 -0.069 -0.494 0.639
H 3.608 3.479 0.250 0.319 -0.755 -0.130
H 2.551 3.835 1.523 -0.465 -0.380 -0.204
H 0.735 2.597 -1.197 -1.655 4.301 -4.019
H -0.256 0.331 -1.502 0.775 -0.102 1.522
H 0.908 -2.643 0.374 -0.133 0.532 -0.093
H -1.292 -3.187 -0.092 0.114 -0.752 -0.073
H -1.938 -0.176 0.012 -0.936 -1.722 -0.476
H -4.143 -0.744 -0.791 0.045 -0.265 -0.096
H -2.924 -3.680 -1.202 -1.401 0.805 -0.201
H 2.115 -0.961 1.882 -0.622 -0.326 -0.222
H 3.057 1.340 1.996 3.449 0.929 3.372

**FC[C@@H]1N[C@@H]1c1ccccc1**

Energy above the relaxed shape: 9.096 eV

21
positions, forces
F 0.027 2.989 -0.161 0.079 0.757 0.239
C -1.104 2.183 -0.178 -0.570 0.001 1.248
C -1.028 1.458 -1.438 -1.408 -3.246 -2.829
N -1.878 0.069 -1.606 -3.229 1.265 2.694
C -0.474 -0.043 -1.684 -2.744 3.234 10.751
C 0.073 -0.566 -0.205 7.867 15.158 -10.703
C -0.164 -1.594 0.325 -8.581 -15.358 3.727
C 0.520 -2.254 1.342 -4.611 0.846 -1.118
C 1.447 -1.417 1.772 0.817 -12.740 11.048
C 2.125 -0.597 1.208 -0.390 11.127 -10.263
C 1.383 0.139 0.120 1.213 -2.447 0.590
H -2.077 2.906 -0.117 2.314 -1.996 0.217
H -0.903 1.415 0.632 -1.130 1.255 -0.310
H -1.143 2.135 -2.318 0.094 -1.068 0.520
H -2.382 -0.244 -0.509 2.399 1.173 -3.991
H -0.144 -0.140 -2.582 2.786 -1.506 -5.145
H -1.323 -2.244 -0.148 3.369 1.791 1.299
H -0.051 -3.002 1.865 0.800 -0.423 0.266
H 2.127 -2.067 2.595 -1.662 1.948 -1.091
H 2.982 -0.204 1.450 4.525 1.625 1.608
H 1.991 0.907 -0.527 -1.939 -1.397 1.244

**C[Si](C)(C)[C@@H]1C(=O)OC[C@H]1Cl**

Energy above the relaxed shape: 7.380 eV

24
positions, forces
C -0.914 -2.364 0.477 5.306 0.012 -0.885
Si -0.522 -0.745 -0.413 -0.900 0.133 3.434
C -0.315 -0.906 -2.191 0.647 -1.476 -2.513
C -1.878 0.414 0.124 -0.851 -1.959 -15.300
C 1.163 0.101 0.583 -0.079 -3.817 -7.855
C 0.821 0.253 1.840 1.269 -2.257 11.643
O 0.951 -0.731 2.925 -1.589 6.334 -6.349
O 0.745 1.706 2.004 -0.484 -6.094 8.526
C 0.987 2.251 0.903 -6.318 9.285 -3.135
C 1.423 1.435 -0.054 4.437 -5.562 -4.742
Cl 3.315 1.482 -0.238 -0.323 0.287 0.038
H -0.934 -2.226 1.529 -0.292 0.172 0.876
H 0.001 -3.094 0.287 -1.680 1.254 0.410
H -1.718 -2.838 0.076 -2.589 -1.222 -0.947
H 0.010 0.015 -2.746 -0.318 -0.950 0.483
H -1.176 -1.434 -2.782 1.269 1.213 1.340
H 0.518 -1.692 -2.251 -0.767 1.135 -0.246
H -1.719 1.366 -0.628 -0.272 -1.766 1.975
H -2.954 0.030 -0.466 2.832 0.750 2.114
H -2.003 0.707 0.966 -1.650 3.333 10.435
H 1.899 -0.691 0.367 -0.349 0.377 0.233
H -0.223 2.506 0.521 2.683 0.113 -0.010
H 1.425 3.240 0.949 0.290 0.060 0.344
H 1.148 1.479 -1.098 -0.273 0.645 0.132

**C=C[C@@H](O/C=C\c1ccc(Cl)cc1)[S@@](C)=O**

Energy above the relaxed shape: 5.931 eV

29
positions, forces
C 2.410 1.474 1.807 0.670 -1.475 0.744
C 1.413 1.196 2.738 13.448 1.913 -1.436
C 0.278 1.069 2.280 -18.747 0.293 -3.941
O -0.168 1.036 0.782 6.836 -0.517 3.410
C -1.406 1.097 0.536 -3.122 0.858 -4.737
C -1.816 0.883 -0.818 -1.408 1.793 6.268
C -1.204 0.188 -1.800 7.212 -1.913 0.222
C 0.305 -0.180 -1.738 -2.894 2.176 2.124
C 0.864 -0.831 -2.752 0.700 -0.227 -1.086
C 0.169 -1.143 -3.914 3.113 -2.078 0.008
Cl 0.871 -2.178 -5.154 -0.020 0.699 0.421
C -1.103 -0.988 -3.841 -7.943 -0.066 -4.769
C -1.809 -0.314 -2.858 0.281 -0.063 -1.141
S -0.792 -0.475 2.952 4.369 0.241 3.315
C 0.496 -1.739 2.233 -4.570 0.360 -0.231
O -0.331 -0.328 4.471 -1.645 -0.614 -2.994
H 2.309 1.386 0.700 -0.440 0.343 1.179
H 3.455 1.488 2.146 -0.535 0.430 -0.037
H 1.646 1.226 3.740 0.075 -0.147 2.085
H -0.511 1.939 2.775 1.760 -2.084 -1.226
H -1.974 1.708 1.193 -0.988 0.126 0.604
H -2.836 1.152 -0.923 -0.924 0.118 -0.389
H 0.879 0.181 -0.862 -0.442 -0.601 -0.857
H 1.837 -1.174 -2.776 2.172 -0.221 0.552
H -1.829 -1.275 -4.784 2.125 0.411 2.288
H -2.784 0.014 -2.951 -2.174 -0.160 -0.766
H 0.191 -2.671 2.697 -0.328 -0.291 -0.620
H 1.386 -1.511 2.643 3.057 1.292 1.008
H 0.363 -1.597 1.162 0.361 -0.596 0.003

**C[S@@](=O)[C@@H]1O[C@H]1C(C)(C)C**

Energy above the relaxed shape: 0.527 eV

24
positions, forces
C -1.778 1.568 2.985 -1.221 1.502 -0.610
S -2.338 0.942 1.415 -0.056 -2.271 0.588
O -2.522 2.024 0.465 0.114 1.297 -0.674
C -0.761 0.087 1.030 -0.493 2.977 -0.701
O 0.383 0.976 0.982 -0.777 -0.922 -0.346
C -0.177 0.396 -0.257 1.287 -0.148 0.902
C 0.739 -0.534 -0.996 0.079 -0.742 -0.620
C -0.089 -1.159 -2.119 -2.434 0.113 0.573
C 1.373 -1.621 -0.129 -3.034 -1.532 -1.177
C 1.859 0.252 -1.604 0.043 2.104 -1.560
H -1.583 0.796 3.668 0.364 -1.236 0.742
H -0.926 2.181 2.794 0.607 0.444 0.059
H -2.622 2.163 3.369 0.411 -0.102 -0.135
H -0.678 -0.814 1.525 0.429 -1.834 0.932
H -0.636 1.151 -0.850 -0.528 0.418 -0.369
H -0.971 -1.756 -1.703 1.062 0.772 -0.332
H -0.551 -0.392 -2.789 0.515 -0.470 0.511
H 0.446 -1.852 -2.719 0.799 -0.477 -0.523
H 0.527 -2.317 0.172 1.082 0.643 0.060
H 2.056 -2.238 -0.689 0.326 -0.005 -0.345
H 1.845 -1.225 0.699 0.956 0.786 1.808
H 2.484 -0.359 -2.245 0.108 -0.339 0.020
H 1.475 1.081 -2.308 0.436 -1.032 1.169
H 2.497 0.713 -0.851 -0.073 0.053 0.030

**OCC/C=C/C=N\c1ccc(Cl)cc1**

Energy above the relaxed shape: 2.431 eV

26
positions, forces
O -0.809 -3.585 0.684 1.823 2.343 -4.380
C 0.562 -3.795 1.139 -2.335 1.949 0.636
C 1.229 -2.458 1.412 2.850 0.269 1.219
C 1.538 -1.654 0.176 3.361 -6.228 -0.104
C 0.949 -0.624 -0.259 -3.427 3.658 1.787
C 1.248 -0.025 -1.480 1.554 -0.317 -2.468
N 0.753 1.044 -1.914 1.399 -0.374 -2.529
C -0.142 1.753 -1.266 -3.718 3.986 4.745
C 0.282 2.778 -0.243 -0.175 -1.076 -2.224
C -0.656 3.584 0.415 0.373 -1.483 -0.337
C -2.028 3.316 0.277 -0.253 -0.417 -1.238
Cl -3.116 4.345 1.130 -0.320 0.109 0.219
C -2.544 2.370 -0.639 7.081 0.311 0.491
C -1.561 1.591 -1.392 1.035 2.971 2.680
H -0.657 -2.981 -0.277 -0.904 -2.601 4.156
H 1.121 -4.420 0.506 0.723 -0.719 -1.071
H 0.427 -4.267 2.082 0.023 -0.620 0.743
H 2.309 -2.791 1.837 -2.292 0.989 -0.490
H 0.681 -1.823 2.183 0.634 -1.039 -0.978
H 2.300 -2.173 -0.573 -1.380 0.995 1.643
H 0.211 -0.117 0.423 0.611 -0.408 -0.905
H 1.975 -0.521 -2.174 -0.512 0.248 0.844
H 1.380 2.943 -0.188 -0.972 0.015 0.254
H -0.336 4.339 1.111 0.061 0.129 0.030
H -3.516 2.276 -0.797 -4.059 -0.550 -0.592
H -1.881 0.917 -2.069 -1.180 -2.142 -2.130

**N#Cc1ccc(COC(=S)CCl)cc1**

Energy above the relaxed shape: 10.867 eV

22
positions, forces
N -1.793 -1.694 -4.714 1.649 1.930 2.653
C -1.336 -1.260 -3.691 -2.181 -3.368 0.566
C -1.071 -1.399 -2.148 3.493 3.993 -2.772
C 0.319 -1.012 -1.821 -0.178 -2.415 -7.117
C 0.613 -0.715 -0.594 -4.581 -0.085 3.403
C -0.467 -0.699 0.393 11.126 1.683 1.514
C -0.055 -0.460 1.827 2.427 -2.708 -0.086
O 1.137 0.659 1.930 -0.795 -14.661 1.565
C 0.691 1.731 1.839 4.373 7.917 -2.500
S -0.640 2.366 1.616 -7.196 2.972 -0.569
C 1.996 2.474 1.659 -2.897 6.773 11.910
Cl 3.093 2.428 0.612 5.992 -1.413 -7.893
C -1.630 -0.963 -0.013 -3.551 1.638 20.593
C -1.958 -1.093 -1.108 -10.010 -6.258 -22.287
H 1.240 -1.051 -2.717 -3.005 0.102 2.721
H 1.542 -0.485 -0.424 4.832 1.344 1.741
H -0.949 -0.412 2.358 -1.305 1.898 1.404
H 0.362 -1.397 2.382 0.291 1.619 -1.541
H 1.848 3.744 1.911 -0.313 -3.543 -0.536
H 2.605 2.157 2.714 -1.860 0.841 -2.084
H -2.375 -0.973 0.955 1.022 0.045 -2.656
H -3.084 -1.479 -1.565 2.667 1.696 1.969